Calculated positions (Å) and forces (meV/Å, ±9), one bond to hydrogen stretched or pressed. Atoms in the order of the SMILES, hydrogens last

molecule,bond,relaxed length (Å),length (Å),"force on H, away from its neighbour (meV/Å)",energy above the relaxed shape (meV)
CC(=O)O[C@](O)(C#N)CC(C)(C)C,O6–H17,0.969,1.162,-4814,586

## CC(=O)O[C@](O)(C#N)CC(C)(C)C

atom x y z Fx Fy Fz
C1 2.369 3.577 -0.934 -14 21 -79
C2 1.402 2.515 -1.347 58 -179 422
O3 0.909 2.400 -2.442 -68 17 -325
O4 1.137 1.672 -0.324 69 224 -109
C5 0.140 0.647 -0.571 -35 -34 -407
O6 0.458 -0.122 -1.666 106 2586 -3640
C7 -1.149 1.374 -0.759 70 5 54
N8 -2.143 1.951 -0.868 -70 31 -13
C9 0.145 -0.187 0.701 19 -37 -5
C10 -0.673 -1.490 0.754 -16 -14 9
C11 -2.112 -1.302 0.278 27 16 -11
C12 -0.009 -2.604 -0.056 19 -8 20
C13 -0.692 -1.912 2.225 -17 -26 -11
H14 2.623 4.184 -1.795 3 2 17
H15 1.912 4.193 -0.162 -7 6 5
H16 3.260 3.120 -0.512 1 -16 5
H17 0.485 0.598 -2.578 -130 -2635 4051
H18 -0.181 0.479 1.502 -7 12 13
H19 1.195 -0.422 0.886 8 -2 3
H20 -2.159 -1.084 -0.788 1 3 5
H21 -2.612 -0.495 0.814 -8 8 5
H22 -2.673 -2.220 0.453 -9 -27 2
H23 1.020 -2.760 0.272 -15 2 -8
H24 -0.554 -3.538 0.094 -1 8 3
H25 0.003 -2.378 -1.118 4 13 -11
H26 -1.201 -1.171 2.842 -8 16 5
H27 0.321 -2.040 2.609 15 4 3
H28 -1.215 -2.863 2.336 4 4 1